Computed conformers (gas phase, atoms numbered as in the SMILES, hydrogens last, ±0.1 kcal/mol):

**CS(=O)(=O)CC(=O)c1cccc(Br)c1**

conformer: shape | energy above the lowest (kcal/mol)
1: C1-S2-C5-C6 64°; S2-C5-C6-O7 -85°; C5-C6-C8-C9 -16° | 0.00
2: C1-S2-C5-C6 -66°; S2-C5-C6-O7 85°; C5-C6-C8-C9 -167° | 0.24
3: C1-S2-C5-C6 -63°; S2-C5-C6-O7 21°; C5-C6-C8-C9 173° | 2.39

**O[C@H](c1ccccc1)c1ncccc1S**

1: H16-O1-C2-C3 108°; O1-C2-C3-C4 -74°; O1-C2-C9-N10 16°; C13-C14-S15-H26 140°; hydrogen bond O1-H···N10 1.95 Å | 0.00
2: H16-O1-C2-C3 113°; O1-C2-C3-C4 -68°; O1-C2-C9-N10 11°; C13-C14-S15-H26 -22°; hydrogen bond O1-H···N10 1.94 Å | 0.91
3: H16-O1-C2-C3 109°; O1-C2-C3-C4 -64°; O1-C2-C9-N10 16°; C13-C14-S15-H26 -22°; hydrogen bond O1-H···N10 1.96 Å | 0.92
4: H16-O1-C2-C3 -174°; O1-C2-C3-C4 -167°; O1-C2-C9-N10 -124°; C13-C14-S15-H26 160° | 2.62